Calculated conformers (isolated molecules, atoms numbered as in the SMILES, hydrogens last, from a machine-learned potential, ±0.1 kcal/mol)

**CCN(C)[C@H](C[C@@H]1CN1)c1cnccc1C(C)C**

| conformer | shape | ΔE (kcal/mol) |
| --- | --- | --- |
| 1 | C1-C2-N3-C4 78°; C2-N3-C5-C6 -176°; N3-C5-C6-C7 176°; C5-C6-C7-C8 148°; N3-C5-C10-C11 45° | 0.00 |
| 2 | C1-C2-N3-C4 -59°; C2-N3-C5-C6 -52°; N3-C5-C6-C7 -175°; C5-C6-C7-C8 -85°; N3-C5-C10-C11 47° | 0.62 |
| 3 | C1-C2-N3-C4 -60°; C2-N3-C5-C6 -50°; N3-C5-C6-C7 -56°; C5-C6-C7-C8 -93°; N3-C5-C10-C11 34° | 1.22 |

**CCN(C)[C@H](CCC(F)(F)F)CO[C@H]1CCC[C@H]2CCS[C@H]2CC1**

| conformer | shape | ΔE (kcal/mol) |
| --- | --- | --- |
| 1 | C1-C2-N3-C4 77°; C2-N3-C5-C6 180°; N3-C5-C6-C7 -57°; C5-C6-C7-C8 176°; C6-C7-C8-F9 -61° | 0.00 |
| 2 | C1-C2-N3-C4 69°; C2-N3-C5-C6 -52°; N3-C5-C6-C7 -171°; C5-C6-C7-C8 -171°; C6-C7-C8-F9 -179° | 1.28 |
| 3 | C1-C2-N3-C4 -164°; C2-N3-C5-C6 -155°; N3-C5-C6-C7 -180°; C5-C6-C7-C8 -67°; C6-C7-C8-F9 -53° | 1.60 |
| 4 | C1-C2-N3-C4 -160°; C2-N3-C5-C6 46°; N3-C5-C6-C7 169°; C5-C6-C7-C8 -176°; C6-C7-C8-F9 -60° | 1.70 |
| 5 | C1-C2-N3-C4 62°; C2-N3-C5-C6 -177°; N3-C5-C6-C7 -60°; C5-C6-C7-C8 172°; C6-C7-C8-F9 58° | 2.16 |

**CCN(C)[C@H](CCC(F)(F)F)CO[C@@H]1CCC[C@H]2CCS[C@@H]2CC1**

| conformer | shape | ΔE (kcal/mol) |
| --- | --- | --- |
| 1 | C1-C2-N3-C4 72°; C2-N3-C5-C6 75°; N3-C5-C6-C7 51°; C5-C6-C7-C8 71°; C6-C7-C8-F9 174° | 0.00 |
| 2 | C1-C2-N3-C4 -65°; C2-N3-C5-C6 -157°; N3-C5-C6-C7 177°; C5-C6-C7-C8 -177°; C6-C7-C8-F9 61° | 0.16 |
| 3 | C1-C2-N3-C4 -71°; C2-N3-C5-C6 41°; N3-C5-C6-C7 63°; C5-C6-C7-C8 175°; C6-C7-C8-F9 -60° | 0.23 |
| 4 | C1-C2-N3-C4 -73°; C2-N3-C5-C6 -156°; N3-C5-C6-C7 161°; C5-C6-C7-C8 -175°; C6-C7-C8-F9 -60° | 0.25 |
| 5 | C1-C2-N3-C4 176°; C2-N3-C5-C6 -65°; N3-C5-C6-C7 179°; C5-C6-C7-C8 -66°; C6-C7-C8-F9 -171° | 0.67 |

**CCN(C)[C@H](CCC(F)(F)F)CO[C@@H]1CCC[C@@H]2CCS[C@H]2CC1**

| conformer | shape | ΔE (kcal/mol) |
| --- | --- | --- |
| 1 | C1-C2-N3-C4 -69°; C2-N3-C5-C6 -159°; N3-C5-C6-C7 59°; C5-C6-C7-C8 -176°; C6-C7-C8-F9 -59° | 0.00 |
| 2 | C1-C2-N3-C4 71°; C2-N3-C5-C6 72°; N3-C5-C6-C7 56°; C5-C6-C7-C8 -179°; C6-C7-C8-F9 60° | 0.50 |
| 3 | C1-C2-N3-C4 -168°; C2-N3-C5-C6 -160°; N3-C5-C6-C7 58°; C5-C6-C7-C8 -180°; C6-C7-C8-F9 -180° | 2.41 |
| 4 | C1-C2-N3-C4 71°; C2-N3-C5-C6 -143°; N3-C5-C6-C7 178°; C5-C6-C7-C8 -176°; C6-C7-C8-F9 -60° | 3.07 |
| 5 | C1-C2-N3-C4 -69°; C2-N3-C5-C6 -159°; N3-C5-C6-C7 60°; C5-C6-C7-C8 -173°; C6-C7-C8-F9 -178° | 3.21 |